## Computed reaction enthalpies from bond strengths (gas phase, 298.15 K, bond dissociation enthalpies in kJ/mol, machine-learned potential, ±2 kJ/mol)

C#CCCC(OC)OC + CCl → C#CCCC + COC(Cl)OC: ΔH -12.3 kJ/mol
  broken: C-C in C#CCCC(OC)OC 375.8, C-Cl in CCl 349.7
  formed: C-C in C#CCCC 379.0, C-Cl in COC(Cl)OC 358.8

CC(=O)OOCCCO + [H][H] → OCCCO + CC(=O)O: ΔH -300.7 kJ/mol
  broken: O-O in CC(=O)OOCCCO 163.4, H-H in [H][H] 435.4
  formed: O-H in OCCCO 442.2, O-H in CC(=O)O 457.3